Bond dissociation enthalpies (computed, isolated molecules, 298.15 K, some bonds left out, machine-learned potential, ±2 kJ/mol)

C=CC1CCC(C=C)C1(Cl)C#N:

bond: radicals formed | bond dissociation enthalpy (kJ/mol)
C-C: [CH]=C + C=CC1CC[CH]C1(Cl)C#N | 408.5
C-Cl: C=CC1CCC(C=C)[C]1C#N + [Cl] | 298.8
C-C: C=CC1CCC(C=C)[C]1Cl + [C]#N | 472.7
C-H: [CH]=CC1CCC(C=C)C1(Cl)C#N + [H] | 467.8
C-H: C=[C]C1CCC(C=C)C1(Cl)C#N + [H] | 458.8
C-H: C=C[C]1CCC(C=C)C1(Cl)C#N + [H] | 343.6
C-H: C=CC1[CH]CC(C=C)C1(Cl)C#N + [H] | 410.7

C=CC1CCC(F)CO1:

C-C: [CH]=C + FC1CC[CH]OC1 | 410.5
C-F: C=CC1CC[CH]CO1 + [F] | 480.3
C-H: [CH]=CC1CCC(F)CO1 + [H] | 465.7
C-H: C=[C]C1CCC(F)CO1 + [H] | 458.4
C-H: C=C[C]1CCC(F)CO1 + [H] | 343.0
C-H: C=CC1[CH]CC(F)CO1 + [H] | 421.5
C-H: C=CC1C[CH]C(F)CO1 + [H] | 419.3
C-H: C=CC1CC[C](F)CO1 + [H] | 416.9

C=CC1CCC(N)CO1:

C-C: [CH]=C + NC1CC[CH]OC1 | 411.4
C-N: C=CC1CC[CH]CO1 + [NH2] | 366.9
C-H: [CH]=CC1CCC(N)CO1 + [H] | 466.1
C-H: C=[C]C1CCC(N)CO1 + [H] | 458.5
C-H: C=C[C]1CCC(N)CO1 + [H] | 342.4
C-H: C=CC1[CH]CC(N)CO1 + [H] | 421.1
C-H: C=CC1C[CH]C(N)CO1 + [H] | 416.2
C-H: C=CC1CC[C](N)CO1 + [H] | 388.8
N-H: C=CC1CCC([NH])CO1 + [H] | 421.1
C-H: C=CC1CCC(N)[CH]O1 + [H] | 404.0

C=CC1CCC(N)c2c(C#Cn3c(Cl)cnc3O)cccc21:

C-C: [CH]=C + NC1CC[CH]c2cccc(C#Cn3c(Cl)cnc3O)c21 | 366.4
C-N: C=CC1CC[CH]c2c(C#Cn3c(Cl)cnc3O)cccc21 + [NH2] | 310.3
C-C: C=CC1CCC(N)c2[c]cccc21 + [C]#Cn1c(Cl)cnc1O | 573.2
C-N: [C]#Cc1cccc2c1C(N)CCC2C=C + OC1=NC=C(Cl)[N]1 | 396.1
C-Cl: C=CC1CCC(N)c2c(C#Cn3[c]cnc3O)cccc21 + [Cl] | 425.1
C-O: C=CC1CCC(N)c2c(C#Cn3[c]ncc3Cl)cccc21 + [OH] | 510.2
C-H: [CH]=CC1CCC(N)c2c(C#Cn3c(Cl)cnc3O)cccc21 + [H] | 466.2
C-H: C=[C]C1CCC(N)c2c(C#Cn3c(Cl)cnc3O)cccc21 + [H] | 450.8
C-H: C=C[C]1CCC(N)c2c(C#Cn3c(Cl)cnc3O)cccc21 + [H] | 334.2
C-H: C=CC1[CH]CC(N)c2c(C#Cn3c(Cl)cnc3O)cccc21 + [H] | 411.2
C-H: C=CC1C[CH]C(N)c2c(C#Cn3c(Cl)cnc3O)cccc21 + [H] | 407.5
C-H: C=CC1CC[C](N)c2c(C#Cn3c(Cl)cnc3O)cccc21 + [H] | 336.7
N-H: C=CC1CCC([NH])c2c(C#Cn3c(Cl)cnc3O)cccc21 + [H] | 413.1
C-H: C=CC1CCC(N)c2c(C#Cn3c(Cl)[c]nc3O)cccc21 + [H] | 493.5
O-H: C=CC1CCC(N)c2c(C#Cn3c(Cl)cnc3[O])cccc21 + [H] | 326.0
C-H: C=CC1CCC(N)c2c(C#Cn3c(Cl)cnc3O)[c]ccc21 + [H] | 473.0
C-H: C=CC1CCC(N)c2c(C#Cn3c(Cl)cnc3O)c[c]cc21 + [H] | 468.0
C-H: C=CC1CCC(N)c2c1[c]ccc2C#Cn1c(Cl)cnc1O + [H] | 472.1

C=CC1CCC1C=NO:

C-C: [CH]=C + ON=CC1[CH]CC1 | 428.7
C-C: C=CC1[CH]CC1 + [CH]=NO | 413.9
N-O: C=CC1CCC1C=[N] + [OH] | 263.0
C-H: [CH]=CC1CCC1C=NO + [H] | 469.7
C-H: C=[C]C1CCC1C=NO + [H] | 457.6
C-H: C=C[C]1CCC1C=NO + [H] | 358.3
C-H: C=CC1[CH]CC1C=NO + [H] | 426.3
C-H: C=CC1C[CH]C1C=NO + [H] | 427.8
C-H: C=CC1CC[C]1C=NO + [H] | 357.6
C-H: C=CC1CCC1[C]=NO + [H] | 438.7
O-H: C=CC1CCC1C=N[O] + [H] | 358.6